**Computed reaction enthalpies from bond strengths (isolated molecules, 298.15 K, bond dissociation enthalpies in kcal/mol, ±0.5 kcal/mol)**

FC(F)(F)CCCCCS + Br (hydrogen bromide) → FC(F)(F)CCCCCBr + S (hydrogen sulfide): ΔH -0.4 kcal/mol
  broken: C-S in FC(F)(F)CCCCCS 74.6, Br-H in Br (hydrogen bromide) 87.2
  formed: C-Br in FC(F)(F)CCCCCBr 71.3, S-H in S (hydrogen sulfide) 90.9

FCCCCCBr + OO (hydrogen peroxide) → O (water) + OC(CF)CCCBr: ΔH -65.9 kcal/mol
  broken: H-C in FCCCCCBr 99.8, O-O in OO (hydrogen peroxide) 50.1
  formed: H-O in O (water) 118.6, C-O in OC(CF)CCCBr 97.2

N#CCCCCCC1CC1 + OO (hydrogen peroxide) → N#CCCCCCO + OC1CC1 (hydroxycyclopropane): ΔH -48.6 kcal/mol
  broken: C-C in N#CCCCCCC1CC1 98.4, O-O in OO (hydrogen peroxide) 50.1
  formed: C-O in N#CCCCCCO 94.4, C-O in OC1CC1 (hydroxycyclopropane) 102.7

N#CCCCCCCN + N (ammonia) → N#CCCCCN + CCN (ethylamine): ΔH 8.3 kcal/mol
  broken: C-C in N#CCCCCCCN 88.8, N-H in N (ammonia) 107.2
  formed: C-N in N#CCCCCN 86.0, C-H in CCN (ethylamine) 101.7